Calculated isomers (gas phase, 298.15 K)

C14H20ClN3O2S (±0.013 eV)

{"isomer": "CC(=O)N[C@H](C)O[C@H]1[C@H](CSc2cnccn2)CC[C@@H]1Cl", "delta_h_relative_to_the_lowest_isomer_listed_ev": 0.000}
{"isomer": "CC(=O)N[C@H](C)O[C@H]1[C@H](CSc2cnccn2)CC[C@H]1Cl", "delta_h_relative_to_the_lowest_isomer_listed_ev": 0.013}
{"isomer": "CC(=O)N[C@H](C)O[C@H]1[C@@H](CSc2cnccn2)CC[C@@H]1Cl", "delta_h_relative_to_the_lowest_isomer_listed_ev": 0.029}
{"isomer": "CC(=O)N[C@H](C)O[C@H]1[C@@H](CSc2cnccn2)CC[C@H]1Cl", "delta_h_relative_to_the_lowest_isomer_listed_ev": 0.121}

C11H14O2S (±0.03 eV)

{"isomer": "CC(C)(C)c1cc(S)cc(C(=O)O)c1", "delta_h_relative_to_the_lowest_isomer_listed_ev": 0.000}
{"isomer": "CCc1cc(OC(C)=O)cc(SC)c1", "delta_h_relative_to_the_lowest_isomer_listed_ev": 0.595}
{"isomer": "CS(=O)(=O)c1cccc2c1CCCC2", "delta_h_relative_to_the_lowest_isomer_listed_ev": 0.932}
{"isomer": "O=S(=O)(c1ccccc1)C1CCCC1", "delta_h_relative_to_the_lowest_isomer_listed_ev": 1.143}
{"isomer": "OCOCc1cccc2c1CCSC2", "delta_h_relative_to_the_lowest_isomer_listed_ev": 1.218}
{"isomer": "OCc1cccc(S[C@H]2CCCO2)c1", "delta_h_relative_to_the_lowest_isomer_listed_ev": 1.536}
{"isomer": "c1ccc(O[C@H]2OCCCCS2)cc1", "delta_h_relative_to_the_lowest_isomer_listed_ev": 1.584}
{"isomer": "O=Cc1sccc1OCC1CCCC1", "delta_h_relative_to_the_lowest_isomer_listed_ev": 1.710}
{"isomer": "CS(=O)(=O)c1ccc(C2CCC2)cc1", "delta_h_relative_to_the_lowest_isomer_listed_ev": 1.929}
{"isomer": "CS(=O)(=O)c1cccc(C2CCC2)c1", "delta_h_relative_to_the_lowest_isomer_listed_ev": 1.929}

C7H10N2O2 (±0.009 eV)

{"isomer": "N#CCCC(=O)/N=C\\CCO", "delta_h_relative_to_the_lowest_isomer_listed_ev": 0.000}
{"isomer": "N#CCCC(=O)/N=C/CCO", "delta_h_relative_to_the_lowest_isomer_listed_ev": 0.046}